Geometry (computed, isolated molecules, Å, at the energy minimum)

CC(=O)O[C@@H](Br)CCc1ccccc1, C11H13BrO2

Rotational constants (GHz): 0.739, 0.320, 0.278

27
C11H13BrO2
C 0.7214 1.1760 0.3760
O -1.3751 2.7997 0.4552
H -0.7702 3.0031 3.5149
C 1.8204 -1.0233 -0.2721
H 0.9677 -0.4798 1.6336
H -1.6756 4.2202 2.5758
H 2.4323 -0.5596 -1.0455
H 2.4738 0.3593 1.2646
H -1.9658 -3.7427 -0.1918
H 0.6811 -0.3779 -2.6560
H -1.4295 -1.2265 -3.6141
H -2.7638 -2.9098 -2.3830
H 2.4064 -1.8358 0.1595
O 0.4560 1.9835 1.4933
H 0.1437 -2.8935 0.7603
C -1.3910 -3.0042 -0.7330
C -0.2023 -2.5235 -0.1973
C 1.5409 -0.0043 0.8333
C -0.7643 3.6365 2.6307
H -0.2003 0.9043 -0.1285
C 0.5584 -1.5740 -0.8818
C -1.0888 -1.5945 -2.6567
H 0.0990 4.2955 2.7008
C -1.8388 -2.5384 -1.9653
C 0.1020 -1.1171 -2.1174
C -0.6407 2.7934 1.4015
Br 1.7030 2.2336 -0.9570

CC(=O)O[C@@H](Br)Cc1ccc(C)cc1, C11H13BrO2

Rotational constants (GHz): 0.896, 0.261, 0.225

27
C11H13BrO2
C -1.1829 0.5414 -0.6771
C 2.0095 1.4314 -0.0872
H 0.7341 2.9235 0.7111
C 0.6702 2.1337 -0.0361
H -1.8238 -0.3505 3.0137
C -3.4399 -1.7609 1.3391
H -3.0177 -2.7650 1.2835
C -2.4059 -0.7297 0.9852
C 2.7266 -1.4138 -2.2599
C -0.4226 1.1588 0.3139
C -2.1628 -0.3863 -0.3444
H -0.0938 1.2988 2.4298
H -2.7493 -0.8491 -1.1280
C 2.7988 -0.5752 -1.0239
H 1.6881 -1.6298 -2.5006
H 3.1523 -0.8553 -3.0914
H -4.2859 -1.7203 0.6551
H 2.2698 0.9255 0.8368
H -3.8102 -1.6133 2.3516
H 0.4856 2.6004 -1.0033
O 2.0004 0.5247 -1.1565
C -0.6680 0.8233 1.6438
Br 3.4458 2.7360 -0.3634
H -1.0063 0.7912 -1.7151
C -1.6460 -0.1075 1.9741
O 3.4519 -0.8004 -0.0450
H 3.2817 -2.3315 -2.1059